**Tautomeric equilibria (calculated, isolated molecules, 298.15 K, ±0.016 eV)**

| tautomer A | tautomer B | ΔH (A to B) (eV) | ΔG (A to B) (eV) |
| --- | --- | --- | --- |
| COC(O)=NCC1CC1 | COC(=O)NCC1CC1 | -0.849 | -0.866 |
| COC(O)=NC=CO | COC(=O)NCC=O | -0.908 | -0.939 |
| COC(O)=NCC=O | COC(=O)NCC=O | -0.855 | -0.878 |
| COC(=O)NC=CO | COC(=O)NCC=O | -0.192 | -0.234 |
| COC(O)=NCCN | COC(=O)NCCN | -0.720 | -0.776 |
| COC(O)=NCCl | COC(=O)NCCl | -0.823 | -0.850 |